## Bond dissociation enthalpies (computed, gas phase, 298.15 K, ±0.02 eV)

### CC(=O)CCC(=O)C#N

| bond | radicals formed | bond dissociation enthalpy (eV) |
| --- | --- | --- |
| C-C | CC(=O)CC[C]=O + [C]#N | 4.617 |
| C-H | [CH2]C(=O)CCC(=O)C#N + [H] (hydrogen atom) | 4.191 |
| C-H | CC(=O)[CH]CC(=O)C#N + [H] (hydrogen atom) | 4.101 |
| C-H | CC(=O)C[CH]C(=O)C#N + [H] (hydrogen atom) | 3.999 |
| C-C | [CH2]CC(C)=O + N#C[C]=O | 3.869 |
| C-C | [CH3] (methyl radical) + N#CC(=O)CC[C]=O | 3.762 |
| C-C | C[C]=O (acetyl radical) + [CH2]CC(=O)C#N | 3.688 |
| C-C | [CH2]C(C)=O + [CH2]C(=O)C#N | 3.447 |

### OCC(Cl)CF

| bond | radicals formed | bond dissociation enthalpy (eV) |
| --- | --- | --- |
| C-F | [CH2]C(Cl)CO + [F] (fluorine atom) | 4.817 |
| O-H | [O]CC(Cl)CF + [H] (hydrogen atom) | 4.638 |
| C-H | OCC(Cl)[CH]F + [H] (hydrogen atom) | 4.295 |
| C-H | OC[C](Cl)CF + [H] (hydrogen atom) | 4.291 |
| C-O | [OH] (hydroxyl radical) + [CH2]C(Cl)CF | 4.161 |
| C-H | O[CH]C(Cl)CF + [H] (hydrogen atom) | 4.094 |
| C-C | OC[CH]Cl + [CH2]F | 3.942 |
| C-C | [CH2]O + FC[CH]Cl | 3.768 |
| C-Cl | OC[CH]CF + [Cl] (chlorine atom) | 3.730 |